Effects of one substituent (calculated, gas phase, 298.15 K, machine-learned potential, ±0.5 kcal/mol):

Bond dissociation enthalpy:

substituent: molecule | product | bond dissociation enthalpy (kcal/mol)
2-hydroxyethyl: CC(=O)OCC(O)CCO | [CH2]OC(C)=O + O[CH]CCO | 86.4
4-pyridyl: CC(=O)OCC(O)c1ccncc1 | [CH2]OC(C)=O + O[CH]c1ccncc1 | 75.1
amino: CC(=O)OCC(N)O | [CH2]OC(C)=O + N[CH]O | 87.4
propargyl: C#CCC(O)COC(C)=O | C#CC[CH]O + [CH2]OC(C)=O | 87.7
acetoxy: CC(=O)OCC(O)OC(C)=O | [CH2]OC(C)=O + CC(=O)O[CH]O | 89.1
4-chlorophenyl: CC(=O)OCC(O)c1ccc(Cl)cc1 | [CH2]OC(C)=O + O[CH]c1ccc(Cl)cc1 | 75.2
chloromethyl: CC(=O)OCC(O)CCl | [CH2]OC(C)=O + O[CH]CCl | 85.7
H: CC(=O)OCCO | [CH2]OC(C)=O + [CH2]O | 87.2
cyano: CC(=O)OCC(O)C#N | [CH2]OC(C)=O + N#C[CH]O | 78.2
hydroxy: CC(=O)OCC(O)O | [CH2]OC(C)=O + O[CH]O | 91.2
methoxy: COC(O)COC(C)=O | CO[CH]O + [CH2]OC(C)=O | 89.2

substituent: molecule | product | bond dissociation enthalpy (kcal/mol)
ethynyl: C#CN1CCC(C2CC2)CC1 | C#CN1C[CH]C(C2CC2)CC1 + [H] | 100.7
carboxy: O=C(O)N1CCC(C2CC2)CC1 | O=C(O)N1C[CH]C(C2CC2)CC1 + [H] | 100.8
cyclopropyl: C1CC1C1CCN(C2CC2)CC1 | [CH]1CN(C2CC2)CCC1C1CC1 + [H] | 100.6
phenyl: c1ccc(N2CCC(C3CC3)CC2)cc1 | [CH]1CN(c2ccccc2)CCC1C1CC1 + [H] | 100.7
trifluoromethyl: FC(F)(F)N1CCC(C2CC2)CC1 | FC(F)(F)N1C[CH]C(C2CC2)CC1 + [H] | 100.8
fluoro: FN1CCC(C2CC2)CC1 | FN1C[CH]C(C2CC2)CC1 + [H] | 100.6
hydroxy: ON1CCC(C2CC2)CC1 | ON1C[CH]C(C2CC2)CC1 + [H] | 100.4
acetamido: CC(=O)NN1CCC(C2CC2)CC1 | CC(=O)NN1C[CH]C(C2CC2)CC1 + [H] | 100.6
H: C1CC(C2CC2)CCN1 | [CH]1CNCCC1C1CC1 + [H] | 100.4
methylthio: CSN1CCC(C2CC2)CC1 | CSN1C[CH]C(C2CC2)CC1 + [H] | 100.7
dimethylamino: CN(C)N1CCC(C2CC2)CC1 | CN(C)N1C[CH]C(C2CC2)CC1 + [H] | 94.5
acetyl: CC(=O)N1CCC(C2CC2)CC1 | CC(=O)N1C[CH]C(C2CC2)CC1 + [H] | 100.8

Deprotonation enthalpy:

substituent: molecule | product | deprotonation enthalpy (kcal/mol)
trimethylsilyl: COCC(O)(C#N)C[Si](C)(C)C | COCC([O-])(C#N)C[Si](C)(C)C | 348.9
vinyl: C=CCC(O)(C#N)COC | C=CCC([O-])(C#N)COC | 352.2
cyanomethyl: COCC(O)(C#N)CCC#N | COCC([O-])(C#N)CCC#N | 342.4
dimethylamino: COCC(O)(C#N)CN(C)C | COCC([O-])(C#N)CN(C)C | 353.8
H: COCC(C)(O)C#N | COCC(C)([O-])C#N | 354.5
aminomethyl: COCC(O)(C#N)CCN | COCC([O-])(C#N)CCN | 356.3